One bond to hydrogen stretched or pressed, calculated positions (Å) and forces (eV/Å, ±0.009). Atoms in the order of the SMILES, hydrogens last

molecule                            bond     relaxed length (Å)  length (Å)  force on H, away from its neighbour (eV/Å)  energy above the relaxed shape (eV)
C=C(C)C(=O)/C=C\[C@@H](O)Cc1ccccc1  C10–H27  1.091               0.959       6.354                                       0.367
COCC(=S)C(N)=O                      C3–H13   1.099               1.428       -4.116                                      0.931

C=C(C)C(=O)/C=C\[C@@H](O)Cc1ccccc1

atom  x (Å)   y (Å)   z (Å)   Fx (eV/Å)  Fy (eV/Å)  Fz (eV/Å)
C1    2.596   -4.087  0.398   -0.023     0.015      -0.008
C2    1.957   -3.306  -0.481  0.020      -0.006     0.003
C3    1.656   -3.740  -1.882  -0.025     0.009      0.009
C4    1.439   -1.957  -0.103  0.021      -0.025     0.026
O5    0.656   -1.391  -0.853  -0.016     0.013      -0.025
C6    1.887   -1.336  1.164   0.006      -0.007     -0.009
C7    1.240   -0.333  1.774   -0.019     0.027      -0.004
C8    -0.006  0.351   1.318   -0.064     -0.122     -0.062
O9    -0.645  0.825   2.497   0.006      0.048      0.015
C10   0.323   1.510   0.366   -3.476     -3.925     -2.960
C11   -0.937  2.170   -0.117  -0.083     -0.084     -0.084
C12   -1.394  3.365   0.440   0.037      -0.043     -0.013
C13   -2.590  3.937   0.014   0.002      -0.020     -0.008
C14   -3.347  3.317   -0.972  0.027      -0.007     0.002
C15   -2.901  2.121   -1.532  0.004      0.010      0.012
C16   -1.708  1.553   -1.107  -0.010     0.010      0.008
H17   2.928   -5.076  0.113   0.009      -0.005     0.002
H18   2.781   -3.782  1.416   0.003      -0.002     0.000
H19   2.093   -4.715  -2.083  0.003      -0.015     0.000
H20   2.042   -3.019  -2.600  0.002      0.003      -0.003
H21   0.579   -3.792  -2.040  0.013      0.006      -0.001
H22   2.785   -1.721  1.623   0.005      -0.004     -0.002
H23   1.641   0.054   2.704   0.007      -0.003     0.010
H24   -0.651  -0.353  0.790   -0.009     -0.020     0.013
H25   -1.415  1.332   2.224   0.001      -0.009     0.000
H26   0.883   1.106   -0.476  -0.060     -0.067     -0.044
H27   0.876   2.139   0.833   3.651      4.173      3.104
H28   -0.803  3.853   1.204   0.002      0.014      0.018
H29   -2.927  4.866   0.451   -0.010     0.021      0.011
H30   -4.273  3.761   -1.306  -0.011     0.000      0.000
H31   -3.485  1.635   -2.301  -0.009     -0.003     -0.014
H32   -1.360  0.623   -1.540  -0.002     0.016      0.006

COCC(=S)C(N)=O

atom  x (Å)   y (Å)   z (Å)   Fx (eV/Å)  Fy (eV/Å)  Fz (eV/Å)
C1    0.635   2.654   -0.843  -0.035     0.139      0.002
O2    0.710   1.618   0.113   -0.184     -0.555     -0.386
C3    0.025   0.484   -0.321  1.455      -0.797     -2.475
C4    0.112   -0.619  0.689   0.176      -0.001     -0.392
S5    0.905   -0.512  2.092   0.010      0.017      0.034
C6    -0.637  -1.865  0.242   -0.053     0.002      -0.053
N7    -0.602  -2.907  1.091   0.025      0.017      0.025
O8    -1.219  -1.869  -0.829  -0.046     -0.043     0.037
H9    -0.402  2.949   -1.025  0.019      -0.016     -0.006
H10   1.183   3.499   -0.438  -0.007     -0.006     0.012
H11   1.087   2.349   -1.790  0.003      -0.056     0.012
H12   -1.037  0.693   -0.505  0.178      -0.080     -0.363
H13   0.546   -0.010  -1.555  -1.528     1.390      3.560
H14   -1.085  -3.748  0.838   -0.002     -0.012     -0.003
H15   -0.099  -2.830  1.957   -0.010     -0.001     -0.005